# Proton affinities, calculated (isolated molecules, 298.15 K, ±0.02 eV)

## CCN(C)C(=O)CN

ion formed: atom, proton affinity (eV)
CCN(C)C(=[OH+])CN: O, 9.935
CCN(C)C(=O)C[NH3+]: N, 9.843

## CCN(C)C(=O)CS

CCN(C)C(=[OH+])CS: O, 9.586
CCN(C)C(=O)C[SH2+]: S, 8.518